# Computed geometry of Cc1cncn1C(=O)C[C@H]1CC[C@H]2C[C@@H]3[C@H](CC[C@H]3Br)CC[C@@H]2N1, C19H28BrN3O (isolated molecules, Å, at the energy minimum)

52
Cc1cncn1C(=O)C[C@H]1CC[C@H]2C[C@@H]3[C@H](CC[C@H]3Br)CC[C@@H]2N1 C19H28BrN3O
C 2.6774 -4.2697 0.9224
C 2.3961 -3.1010 1.7958
C 3.2350 -2.1606 2.3105
N 2.5460 -1.2059 3.0412
C 1.2972 -1.5535 2.9517
N 1.1223 -2.7051 2.2082
C -0.0894 -3.3437 1.8777
O -0.0987 -4.4912 1.5082
C -1.3466 -2.5138 1.9255
C -1.7458 -2.2066 0.4714
C -2.9708 -1.2947 0.3972
C -2.6212 0.1604 0.6898
C -1.4662 0.6374 -0.1905
C -1.1783 2.1279 0.0094
C -0.6502 2.7725 -1.2580
C 0.7692 2.3834 -1.6703
C 1.0305 3.3109 -2.8610
C 0.2740 4.6193 -2.5244
C -0.5276 4.2867 -1.2575
Br -2.2550 5.1886 -1.2025
C 0.9940 0.9003 -1.9235
C 1.0617 0.0891 -0.6281
C -0.2616 -0.2785 0.0649
N -0.5809 -1.6798 -0.2412
H 2.4478 -5.2097 1.4182
H 2.0826 -4.2304 0.0112
H 3.7324 -4.2535 0.6569
H 4.3036 -2.1106 2.1929
H 0.4786 -1.0478 3.4316
H -1.2281 -1.5988 2.4986
H -2.1275 -3.1134 2.3900
H -1.9788 -3.1678 0.0117
H -3.7495 -1.6543 1.0735
H -3.3765 -1.3550 -0.6164
H -3.4966 0.7901 0.5214
H -2.3448 0.2900 1.7417
H -1.7758 0.4937 -1.2343
H -2.1031 2.6343 0.2977
H -0.4689 2.2746 0.8318
H -1.3202 2.5041 -2.0854
H 1.4380 2.6810 -0.8518
H 2.0937 3.4728 -3.0309
H 0.6202 2.8594 -3.7661
H 0.9436 5.4591 -2.3514
H -0.4022 4.9025 -3.3279
H -0.0217 4.6280 -0.3564
H 1.9462 0.7828 -2.4465
H 0.2239 0.5171 -2.6012
H 1.6840 0.6452 0.0768
H 1.5829 -0.8532 -0.8033
H -0.0668 -0.2396 1.1411
H -0.7281 -1.7732 -1.2403

Rotational constants (GHz): 0.404, 0.090, 0.082